## Calculated conformers (isolated molecules, atoms numbered as in the SMILES, hydrogens last, ±0.1 kcal/mol)

### COC(CO)OC

conformer: shape, energy above the lowest (kcal/mol)
1: C1-O2-C3-C4 60°; O2-C3-C4-O5 173°; C3-C4-O5-H14 54°; O2-C3-O6-C7 -66°, 0.00
2: C1-O2-C3-C4 -89°; O2-C3-C4-O5 180°; C3-C4-O5-H14 55°; O2-C3-O6-C7 -68°, 0.68
3: C1-O2-C3-C4 -71°; O2-C3-C4-O5 -57°; C3-C4-O5-H14 -43°; O2-C3-O6-C7 -62°, 1.96
4: C1-O2-C3-C4 -171°; O2-C3-C4-O5 -177°; C3-C4-O5-H14 -174°; O2-C3-O6-C7 67°, 2.28
5: C1-O2-C3-C4 -167°; O2-C3-C4-O5 78°; C3-C4-O5-H14 -167°; O2-C3-O6-C7 62°, 2.96

### CC(C)(C)c1c[nH]c2cc(N)ccc12

1: C1-C2-C5-C6 0°; C9-C10-N11-H27 -27°, 0.00
2: C1-C2-C5-C6 -179°; C9-C10-N11-H27 27°, 2.92